## Interaction energies of CSC=O and c1cnc[nH]1, O···H, computed (gas phase, molecules kept rigid in the shapes that they have in contact, zero with the same shapes far apart, from a machine-learned potential, ±0.1 kcal/mol)

distance (Å)	interaction energy (kcal/mol)
1.58	-2.7
1.78	-6.2
1.98	-7.0
2.18	-6.6
2.38	-5.8
2.68	-4.5
2.98	-3.4
3.48	-2.1
3.98	-1.4
4.98	-0.6
5.98	-0.3
7.98	-0.1